Vibrations, calculated (isolated molecules, harmonic)

**O=C(O)[C@H]1CC[C@H]1S, C5H8O2S**

Frequencies (harmonic, cm-1): 41, 113, 148, 254, 279, 321, 376, 402, 543, 624, 651, 730, 778, 815, 873, 904, 944, 951, 1005, 1054, 1098, 1100, 1173, 1211, 1241, 1254, 1272, 1277, 1308, 1312, 1439, 1479, 1497, 1798, 2694, 3083, 3086, 3089, 3129, 3141, 3155, 3763
Zero-point energy: 3.435 eV
Entropy at 298.15 K (vibrations below 60 cm^-1 counted as 60): 374.2 J/(mol K)
Rotational constants (GHz): 2.130, 1.625, 1.162

**O=C(O)[C@H]1CC[C@@H]1S, C5H8O2S**

Frequencies (harmonic, cm-1): 21, 102, 155, 206, 244, 304, 364, 422, 515, 620, 655, 712, 776, 814, 876, 935, 938, 970, 1009, 1055, 1096, 1122, 1168, 1221, 1241, 1252, 1263, 1271, 1308, 1331, 1438, 1488, 1508, 1809, 2696, 3069, 3083, 3090, 3111, 3135, 3152, 3762
Zero-point energy: 3.428 eV
Entropy at 298.15 K (vibrations below 60 cm^-1 counted as 60): 379.2 J/(mol K)
Rotational constants (GHz): 2.419, 1.217, 0.964

**O=C(O)[C@H]1CC[C@@H]1c1ccc(Cl)cc1, C11H11ClO2**

Frequencies (harmonic, cm-1): 22, 32, 64, 78, 149, 168, 185, 272, 288, 305, 354, 415, 447, 492, 512, 542, 600, 638, 648, 693, 732, 741, 783, 822, 842, 851, 917, 942, 963, 966, 992, 1033, 1035, 1046, 1084, 1109, 1120, 1128, 1173, 1199, 1218, 1240, 1242, 1248, 1266, 1273, 1306, 1317, 1330, 1376, 1428, 1435, 1490, 1510, 1534, 1617, 1648, 1806, 3056, 3067, 3074, 3082, 3129, 3147, 3181, 3188, 3210, 3211, 3769
Zero-point energy: 5.380 eV
Entropy at 298.15 K (vibrations below 60 cm^-1 counted as 60): 471.0 J/(mol K)
Rotational constants (GHz): 1.376, 0.283, 0.247

**O=C(O)C[C@H]1CC[C@H]1F, C6H9FO2**

Frequencies (harmonic, cm-1): 42, 82, 126, 150, 212, 325, 402, 462, 521, 540, 626, 658, 666, 765, 867, 880, 929, 934, 951, 978, 1068, 1114, 1143, 1148, 1170, 1202, 1232, 1254, 1264, 1277, 1310, 1318, 1375, 1392, 1437, 1464, 1490, 1510, 1816, 3060, 3082, 3086, 3088, 3098, 3113, 3138, 3151, 3773
Zero-point energy: 4.010 eV
Entropy at 298.15 K (vibrations below 60 cm^-1 counted as 60): 387.9 J/(mol K)
Rotational constants (GHz): 3.091, 0.975, 0.834

**O=C(O)C[C@H]1CC[C@H]1OC(F)(F)F, C7H9F3O3**

Frequencies (harmonic, cm-1): 24, 38, 68, 76, 102, 150, 179, 189, 322, 340, 403, 455, 467, 504, 525, 599, 632, 641, 658, 682, 720, 788, 865, 882, 902, 933, 939, 968, 988, 1070, 1115, 1139, 1153, 1169, 1190, 1206, 1235, 1250, 1265, 1268, 1286, 1310, 1314, 1321, 1377, 1412, 1439, 1465, 1489, 1509, 1816, 3060, 3084, 3087, 3093, 3100, 3116, 3139, 3154, 3773
Zero-point energy: 4.491 eV
Entropy at 298.15 K (vibrations below 60 cm^-1 counted as 60): 466.8 J/(mol K)
Rotational constants (GHz): 1.624, 0.378, 0.341

**O=C(O)C[C@H]1CC[C@@H]1c1ccc(Cl)cc1, C12H13ClO2**

Frequencies (harmonic, cm-1): 30, 37, 48, 57, 83, 136, 172, 191, 258, 286, 337, 373, 390, 415, 429, 487, 522, 551, 602, 616, 643, 689, 724, 740, 780, 820, 840, 852, 887, 911, 920, 945, 964, 973, 981, 1033, 1034, 1079, 1102, 1120, 1122, 1130, 1164, 1199, 1222, 1229, 1242, 1255, 1263, 1269, 1285, 1304, 1314, 1327, 1376, 1386, 1401, 1445, 1482, 1490, 1510, 1533, 1619, 1646, 1812, 3044, 3059, 3062, 3067, 3071, 3121, 3127, 3135, 3177, 3184, 3209, 3211, 3768
Zero-point energy: 6.157 eV
Entropy at 298.15 K (vibrations below 60 cm^-1 counted as 60): 497.0 J/(mol K)
Rotational constants (GHz): 0.904, 0.316, 0.267